Conformers, calculated (gas phase, atoms numbered as in the SMILES, hydrogens last, machine-learned potential, ±0.4 kJ/mol)

CC#Cc1ccc(C2CC2)cc1:

conformer	shape	relative energy (kJ/mol)
1	C6-C7-C8-C9 144°	0.00
2	C6-C7-C8-C9 56°	4.20

C#C[C@H]1CNc2cc(O)c(C(C)C)cc2C1:

conformer	shape	relative energy (kJ/mol)
1	C7-C8-O9-H23 178°; C8-C10-C11-C12 -76°	0.00
2	C7-C8-O9-H23 -1°; C8-C10-C11-C12 -115°	1.13
3	C7-C8-O9-H23 -1°; C8-C10-C11-C12 63°	1.50
4	C7-C8-O9-H23 -1°; C8-C10-C11-C12 -159°	3.92

C#C[C@H](N)CF:

conformer	shape	relative energy (kJ/mol)
1	C2-C3-N4-H9 177°; C2-C3-C5-F6 -177°	0.00
2	C2-C3-N4-H9 54°; C2-C3-C5-F6 65°	0.17
3	C2-C3-N4-H9 -56°; C2-C3-C5-F6 -179°	0.54
4	C2-C3-N4-H9 67°; C2-C3-C5-F6 -58°	3.23
5	C2-C3-N4-H9 40°; C2-C3-C5-F6 -67°	7.19